Computed vibrations (isolated molecules, harmonic)

CC(C)c1ccon1, C6H9NO

Vibrational wavenumbers, cm⁻¹: 43, 144, 201, 231, 268, 316, 405, 481, 608, 637, 731, 786, 884, 888, 910, 936, 936, 979, 994, 1053, 1100, 1142, 1159, 1198, 1301, 1352, 1353, 1405, 1423, 1458, 1487, 1494, 1498, 1511, 1524, 1613, 3034, 3036, 3065, 3108, 3114, 3123, 3125, 3266, 3286
Zero-point energy: 89.5 kcal/mol
Entropy at 298.15 K (vibrations below 60 cm^-1 counted as 60): 362.2 J/(mol K)
Rotational constants (GHz): 4.442, 1.373, 1.352

O=C[C@@H]1CCN(C(=O)O)C(=O)C1, C7H9NO4

Vibrational wavenumbers, cm⁻¹: 48, 80, 95, 119, 164, 222, 266, 274, 348, 392, 474, 475, 507, 579, 609, 643, 713, 765, 790, 827, 896, 917, 942, 958, 998, 1043, 1073, 1113, 1168, 1189, 1203, 1244, 1267, 1288, 1311, 1322, 1357, 1386, 1405, 1425, 1449, 1471, 1497, 1524, 1536, 1699, 1782, 1851, 2927, 3016, 3042, 3057, 3063, 3098, 3125, 3143, 3202
Zero-point energy: 103.5 kcal/mol
Entropy at 298.15 K (vibrations below 60 cm^-1 counted as 60): 428.6 J/(mol K)
Rotational constants (GHz): 2.156, 0.571, 0.463

CS[C@@H]1C[C@@H](OCCP(C)C)NCS1, C9H20NOPS2

Vibrational wavenumbers, cm⁻¹: 17, 27, 41, 69, 81, 91, 108, 135, 167, 186, 194, 210, 213, 228, 240, 262, 285, 300, 315, 373, 393, 428, 476, 564, 648, 678, 683, 716, 728, 730, 754, 764, 772, 818, 829, 874, 886, 907, 932, 965, 978, 986, 995, 1008, 1012, 1059, 1087, 1112, 1131, 1156, 1207, 1224, 1227, 1240, 1259, 1291, 1311, 1314, 1318, 1332, 1349, 1355, 1382, 1405, 1425, 1464, 1465, 1468, 1469, 1475, 1478, 1478, 1483, 1495, 1496, 1533, 2996, 3001, 3021, 3025, 3025, 3046, 3048, 3061, 3070, 3075, 3088, 3102, 3111, 3113, 3126, 3127, 3135, 3140, 3146, 3533
Zero-point energy: 180.9 kcal/mol
Entropy at 298.15 K (vibrations below 60 cm^-1 counted as 60): 573.5 J/(mol K)
Rotational constants (GHz): 1.080, 0.176, 0.166

CS[C@@H]1C[C@H](OCCP(C)C)NCS1, C9H20NOPS2

Vibrational wavenumbers, cm⁻¹: 16, 28, 38, 65, 74, 97, 120, 144, 168, 190, 204, 210, 214, 220, 247, 278, 288, 316, 322, 346, 407, 428, 519, 567, 610, 658, 685, 698, 726, 727, 747, 749, 768, 793, 828, 858, 873, 902, 954, 965, 978, 987, 998, 1012, 1024, 1060, 1074, 1100, 1120, 1165, 1190, 1222, 1227, 1241, 1270, 1283, 1304, 1316, 1328, 1332, 1348, 1351, 1385, 1403, 1423, 1463, 1468, 1473, 1473, 1477, 1481, 1482, 1493, 1496, 1506, 1515, 3009, 3020, 3022, 3024, 3046, 3049, 3049, 3060, 3079, 3079, 3109, 3112, 3112, 3112, 3127, 3128, 3136, 3139, 3147, 3552
Zero-point energy: 181.0 kcal/mol
Entropy at 298.15 K (vibrations below 60 cm^-1 counted as 60): 571.7 J/(mol K)
Rotational constants (GHz): 1.096, 0.171, 0.160